Enthalpies of isomers (calculated, gas phase, 298.15 K, machine-learned potential, ±0.2 kcal/mol):

C14H18:

isomer: enthalpy above the lowest of these (kcal/mol)
C=C(C)[C@@H]1CC[C@H](c2ccccc2)C1: 0.0
C=C(C)[C@@H]1CC[C@@H](c2ccccc2)C1: 0.1

C14H16Cl2:

C=C[C@@H](CCl)C[C@H](C=C)c1ccc(Cl)cc1: 0.0
C=C[C@@H](CCl)C[C@@H](C=C)c1ccc(Cl)cc1: 0.6

C9H16O4:

CC[C@@H]1CO[C@@H](C(=O)OCCO)C1: 0.0
CC[C@@H]1CO[C@H](C(=O)OCCO)C1: 0.3

C10H16O2:

C=C(/C=C/CC(=O)O)C(C)(C)C: 0.0
C=C(/C=C\CC(=O)O)C(C)(C)C: 0.6